Geometry and vibrations, computed (gas phase, Å, at the energy minimum)

O=C(/C=C/CO)C[SiH3], C5H10O2Si:

Vibrational wavenumbers, cm⁻¹: 46, 58, 101, 127, 160, 171, 226, 273, 303, 474, 492, 530, 583, 594, 670, 743, 835, 876, 885, 940, 952, 965, 969, 995, 1016, 1101, 1140, 1170, 1217, 1268, 1296, 1319, 1389, 1421, 1455, 1494, 1695, 1724, 2254, 2259, 2277, 3006, 3063, 3078, 3124, 3163, 3189, 3839
Zero-point energy: 364 kJ/mol
Entropy at 298.15 K (vibrations below 60 cm^-1 counted as 60): 420.3 J/(mol K)
Rotational constants (GHz): 2.741, 0.818, 0.678

18
O=C(/C=C/CO)C[SiH3]
H 3.286 0.843 -1.118
C 0.868 -0.344 -1.700
H -0.140 -0.053 -1.998
C 0.867 -1.183 -0.451
O -1.919 -0.543 2.793
O 1.679 -2.079 -0.304
C -0.100 -0.898 0.632
H -2.188 -1.409 2.480
H -1.091 0.736 -0.249
H -0.004 -1.540 1.498
H -1.771 1.345 2.129
C -1.983 0.359 1.713
H 1.947 1.917 -2.812
Si 1.918 1.209 -1.518
H 1.306 -0.944 -2.497
C -1.013 0.077 0.608
H -2.994 0.407 1.293
H 1.330 2.100 -0.498

O=C(/C=C\CO)C[SiH3], C5H10O2Si:

Vibrational wavenumbers, cm⁻¹: 36, 56, 115, 138, 150, 209, 232, 370, 397, 490, 529, 569, 617, 644, 730, 740, 823, 860, 899, 927, 940, 964, 968, 1004, 1047, 1081, 1090, 1162, 1221, 1239, 1268, 1385, 1438, 1450, 1458, 1507, 1660, 1721, 2257, 2266, 2279, 3022, 3058, 3114, 3128, 3158, 3178, 3739
Zero-point energy: 367 kJ/mol
Entropy at 298.15 K (vibrations below 60 cm^-1 counted as 60): 410.0 J/(mol K)
Rotational constants (GHz): 3.856, 0.801, 0.754

18
O=C(/C=C\CO)C[SiH3]
O 1.355 0.570 0.274
O -0.004 2.545 1.680
C 0.505 -0.101 -0.293
C -0.570 2.681 0.394
H -0.754 -2.947 0.577
H 0.208 2.848 -0.357
H -2.473 1.630 -0.063
C -0.930 0.265 -0.296
H 0.244 -1.527 -1.877
C 0.870 -1.373 -0.997
H -1.203 3.565 0.427
H -1.623 -0.514 -0.588
C -1.401 1.487 -0.006
H 1.003 -4.084 -0.611
Si 0.653 -2.864 0.139
H 1.528 -2.724 1.314
H 0.676 1.867 1.578
H 1.917 -1.324 -1.294